Vibrations (calculated, isolated molecules, harmonic)

C=CCC[C@H](C)OC(=O)CCN, C9H17NO2

Vibrational wavenumbers, cm⁻¹: 26, 44, 62, 78, 97, 130, 141, 175, 209, 233, 248, 274, 304, 370, 410, 422, 438, 469, 515, 609, 668, 722, 815, 836, 850, 888, 910, 935, 953, 958, 962, 1000, 1026, 1041, 1043, 1058, 1102, 1137, 1147, 1161, 1170, 1252, 1260, 1273, 1276, 1323, 1335, 1345, 1359, 1387, 1408, 1416, 1421, 1425, 1462, 1480, 1480, 1497, 1498, 1507, 1518, 1660, 1692, 1789, 3005, 3031, 3040, 3042, 3064, 3076, 3094, 3098, 3102, 3121, 3124, 3128, 3132, 3137, 3229, 3502, 3590
Zero-point energy: 160.4 kcal/mol
Entropy at 298.15 K (vibrations below 60 cm^-1 counted as 60): 495.5 J/(mol K)
Rotational constants (GHz): 1.079, 0.701, 0.512

C=CCC[C@H](C)OC(=O)COC(C)=O, C10H16O4

Vibrational wavenumbers, cm⁻¹: 18, 22, 40, 54, 64, 86, 93, 114, 136, 167, 207, 231, 284, 301, 325, 345, 390, 428, 439, 486, 498, 588, 600, 656, 661, 751, 814, 850, 861, 901, 937, 943, 961, 964, 1010, 1020, 1035, 1059, 1062, 1072, 1129, 1137, 1160, 1173, 1239, 1251, 1276, 1282, 1309, 1321, 1343, 1358, 1390, 1408, 1415, 1420, 1428, 1458, 1470, 1480, 1481, 1487, 1494, 1497, 1509, 1695, 1807, 1819, 3034, 3040, 3045, 3069, 3078, 3091, 3091, 3097, 3125, 3135, 3142, 3143, 3146, 3150, 3185, 3234
Zero-point energy: 158.0 kcal/mol
Entropy at 298.15 K (vibrations below 60 cm^-1 counted as 60): 541.8 J/(mol K)
Rotational constants (GHz): 1.320, 0.331, 0.295

C=CCC[C@H](C)OC(=O)C[SiH3], C8H16O2Si

Vibrational wavenumbers, cm⁻¹: 20, 24, 46, 61, 86, 101, 136, 159, 203, 219, 241, 301, 368, 409, 431, 458, 500, 527, 553, 638, 659, 710, 808, 828, 854, 864, 905, 936, 940, 946, 959, 964, 970, 985, 1019, 1039, 1060, 1122, 1138, 1162, 1171, 1182, 1252, 1275, 1298, 1321, 1345, 1358, 1397, 1414, 1419, 1453, 1458, 1480, 1495, 1497, 1508, 1694, 1778, 2259, 2263, 2276, 3033, 3040, 3043, 3074, 3077, 3093, 3099, 3124, 3135, 3136, 3140, 3144, 3235
Zero-point energy: 140.5 kcal/mol
Entropy at 298.15 K (vibrations below 60 cm^-1 counted as 60): 498.7 J/(mol K)
Rotational constants (GHz): 1.507, 0.491, 0.439